# Computed conformers of CC#C[C@H]1CC[C@H]1[N+](=O)[O-] (gas phase, atoms numbered as in the SMILES, hydrogens last, ±0.1 kcal/mol)

conformer,shape,energy above the lowest (kcal/mol)
1,C6-C7-N8-O9 -5°,0.00
2,C6-C7-N8-O9 -160°,0.18